## Proton affinities, calculated (isolated molecules, 298.15 K, ±0.5 kcal/mol)

### NCC1CCCC(CN)O1

{"ion_formed": "NCC1CCCC(C[NH3+])O1", "atom": "N", "proton_affinity_kcal_per_mol": 231.4}

### O=CC(O)C(O)C(F)F

{"ion_formed": "O=CC([OH2+])C(O)C(F)F", "atom": "O", "proton_affinity_kcal_per_mol": 185.2}
{"ion_formed": "OC(C=[OH+])C(O)C(F)F", "atom": "O", "proton_affinity_kcal_per_mol": 182.5}

### COC(=O)C1COC(C#N)C1

{"ion_formed": "COC(=[OH+])C1COC(C#N)C1", "atom": "O", "proton_affinity_kcal_per_mol": 198.4}
{"ion_formed": "COC(=O)C1COC(C#[NH+])C1", "atom": "N", "proton_affinity_kcal_per_mol": 196.7}
{"ion_formed": "C[OH+]C(=O)C1COC(C#N)C1", "atom": "O", "proton_affinity_kcal_per_mol": 181.9}

### CC(C)N(c1ccccc1)S(=O)(=O)C1CCC(CNCCO)C1

{"ion_formed": "CC(C)N(c1ccccc1)S(=O)(=O)C1CCC(C[NH2+]CCO)C1", "atom": "N", "proton_affinity_kcal_per_mol": 239.7}
{"ion_formed": "CC(C)N(c1ccccc1)S(=O)(=[OH+])C1CCC(CNCCO)C1", "atom": "O", "proton_affinity_kcal_per_mol": 222.4}

### CS(=O)(=O)COCC1CC1

{"ion_formed": "CS(=O)(=[OH+])COCC1CC1", "atom": "O", "proton_affinity_kcal_per_mol": 195.7}
{"ion_formed": "CS(=O)(=O)C[OH+]CC1CC1", "atom": "O", "proton_affinity_kcal_per_mol": 193.3}

### FC(F)(F)Oc1ccn(CCC2CCCC2)c1

{"ion_formed": "FC(F)(F)[OH+]c1ccn(CCC2CCCC2)c1", "atom": "O", "proton_affinity_kcal_per_mol": 172.2}